# Conformers, calculated (gas phase, atoms numbered as in the SMILES, hydrogens last, machine-learned potential, ±0.4 kJ/mol)

## C=C[C@@H](CC(=O)O)OC(=O)Cc1ccccc1

conformer: shape, ΔE (kJ/mol)
1: C1-C2-C3-C4 128°; C2-C3-C4-C5 -176°; C3-C4-C5-O6 21°; C4-C5-O7-H24 -178°; C2-C3-O8-C9 83°, 0.00
2: C1-C2-C3-C4 3°; C2-C3-C4-C5 -176°; C3-C4-C5-O6 22°; C4-C5-O7-H24 -178°; C2-C3-O8-C9 81°, 2.49
3: C1-C2-C3-C4 129°; C2-C3-C4-C5 -176°; C3-C4-C5-O6 19°; C4-C5-O7-H24 -178°; C2-C3-O8-C9 88°, 3.38
4: C1-C2-C3-C4 107°; C2-C3-C4-C5 -73°; C3-C4-C5-O6 -20°; C4-C5-O7-H24 177°; C2-C3-O8-C9 159°, 5.65
5: C1-C2-C3-C4 1°; C2-C3-C4-C5 -74°; C3-C4-C5-O6 -36°; C4-C5-O7-H24 178°; C2-C3-O8-C9 77°, 5.94

## NN[C@@]1(OC(F)(F)F)COC[C@@H](Oc2cc(O)ncn2)C1

1: H22-N1-N2-C3 144°; N1-N2-C3-O4 -92°; N2-C3-O4-C5 53°; C3-O4-C5-F6 56°; C11-C12-O13-C14 -80°; N2 on C3 axial; O4 on C3 equatorial; O13 on C12 axial, 0.00
2: H22-N1-N2-C3 -89°; N1-N2-C3-O4 66°; N2-C3-O4-C5 -151°; C3-O4-C5-F6 70°; C11-C12-O13-C14 -79°; N2 on C3 axial; O4 on C3 equatorial; O13 on C12 axial, 3.31
3: H22-N1-N2-C3 142°; N1-N2-C3-O4 -78°; N2-C3-O4-C5 155°; C3-O4-C5-F6 52°; C11-C12-O13-C14 -159°; N2 on C3 axial; O4 on C3 equatorial; O13 on C12 axial, 4.44
4: H22-N1-N2-C3 -89°; N1-N2-C3-O4 61°; N2-C3-O4-C5 153°; C3-O4-C5-F6 50°; C11-C12-O13-C14 -79°; N2 on C3 axial; O4 on C3 equatorial; O13 on C12 axial, 6.88
5: H22-N1-N2-C3 -86°; N1-N2-C3-O4 -53°; N2-C3-O4-C5 -78°; C3-O4-C5-F6 158°; C11-C12-O13-C14 -168°, 7.50

## NN[C@@]1(OC(F)(F)F)COC[C@H](Oc2cc(O)ncn2)C1

1: H22-N1-N2-C3 -88°; N1-N2-C3-O4 63°; N2-C3-O4-C5 -150°; C3-O4-C5-F6 68°; C11-C12-O13-C14 159°; N2 on C3 axial; O4 on C3 equatorial; O13 on C12 equatorial, 0.00
2: H22-N1-N2-C3 159°; N1-N2-C3-O4 63°; N2-C3-O4-C5 -158°; C3-O4-C5-F6 73°; C11-C12-O13-C14 75°, 10.29
3: H22-N1-N2-C3 88°; N1-N2-C3-O4 50°; N2-C3-O4-C5 75°; C3-O4-C5-F6 76°; C11-C12-O13-C14 -65°; N2 on C3 axial; O4 on C3 equatorial; O13 on C12 equatorial, 11.60
4: H22-N1-N2-C3 32°; N1-N2-C3-O4 -51°; N2-C3-O4-C5 -76°; C3-O4-C5-F6 44°; C11-C12-O13-C14 73°, 11.85
5: H22-N1-N2-C3 32°; N1-N2-C3-O4 -51°; N2-C3-O4-C5 -172°; C3-O4-C5-F6 -177°; C11-C12-O13-C14 154°, 24.74

## C=C[C@@H](NC(C)=O)OC/C=C\c1cccs1

1: C1-C2-C3-N4 20°; C2-C3-N4-C5 -138°; C3-N4-C5-C6 -174°; C2-C3-O8-C9 166°; C3-O8-C9-C10 176°, 0.00
2: C1-C2-C3-N4 111°; C2-C3-N4-C5 -142°; C3-N4-C5-C6 -176°; C2-C3-O8-C9 169°; C3-O8-C9-C10 -176°, 1.07
3: C1-C2-C3-N4 113°; C2-C3-N4-C5 -137°; C3-N4-C5-C6 -179°; C2-C3-O8-C9 166°; C3-O8-C9-C10 179°, 1.92
4: C1-C2-C3-N4 14°; C2-C3-N4-C5 -155°; C3-N4-C5-C6 -169°; C2-C3-O8-C9 -72°; C3-O8-C9-C10 -100°, 2.61
5: C1-C2-C3-N4 21°; C2-C3-N4-C5 -148°; C3-N4-C5-C6 -173°; C2-C3-O8-C9 -89°; C3-O8-C9-C10 67°, 5.73

## CC#CCCP(C)C

1: C3-C4-C5-P6 178°; C4-C5-P6-C7 178°, 0.00
2: C3-C4-C5-P6 -68°; C4-C5-P6-C7 -172°, 0.74
3: C3-C4-C5-P6 -60°; C4-C5-P6-C7 -70°, 2.85
4: C3-C4-C5-P6 180°; C4-C5-P6-C7 51°, 3.53
5: C3-C4-C5-P6 -81°; C4-C5-P6-C7 45°, 6.37

## CC(C)(C)[C@@]1(C(F)F)CN[C@H](F)S[C@H]1N

1: C1-C2-C5-C6 -45°; C2-C5-C6-F7 70°; S13-C14-N15-H31 -56°, 0.00
2: C1-C2-C5-C6 -81°; C2-C5-C6-F7 56°; S13-C14-N15-H31 -65°, 11.41
3: C1-C2-C5-C6 -81°; C2-C5-C6-F7 50°; S13-C14-N15-H31 -166°; C2 on C5 axial; C6 on C5 equatorial; F12 on C11 axial; N15 on C14 equatorial, 12.81
4: C1-C2-C5-C6 -82°; C2-C5-C6-F7 51°; S13-C14-N15-H31 -56°; C2 on C5 axial; C6 on C5 equatorial; F12 on C11 axial; N15 on C14 equatorial, 13.32
5: C1-C2-C5-C6 82°; C2-C5-C6-F7 69°; S13-C14-N15-H31 -161°; C2 on C5 equatorial; C6 on C5 axial; F12 on C11 equatorial; N15 on C14 axial, 14.95